Acidities of O=C(CO)NCO, calculated (gas phase, 298.15 K, from a machine-learned potential, ±1.8 kJ/mol)

| ion formed | atom | deprotonation enthalpy (kJ/mol) |
| --- | --- | --- |
| O=C(CO)[N-]CO | N | 1440 |
| O=C(CO)NC[O-] | O | 1468 |
| O=C(C[O-])NCO | O | 1472 |
| O=C([CH-]O)NCO | C | 1522 |